**Geometry, computed (gas phase, Å, at the energy minimum)**

30
C9H18N2O
H 0.441 1.902 0.637
C 2.654 1.932 0.825
H -1.892 0.616 2.928
H -1.746 0.796 -0.671
H -2.611 -0.940 2.469
H 1.360 -0.387 0.910
H 3.458 2.638 0.684
H -2.351 1.562 0.801
C -1.685 -0.345 2.461
H 2.764 1.238 -1.273
C -0.216 -1.243 -0.855
H -3.096 0.058 0.215
H 2.610 1.485 1.808
H -0.313 -0.512 -3.384
N -1.178 -0.130 1.118
C -0.555 -1.548 -3.157
H -0.937 -0.865 3.057
C 1.346 2.195 0.124
H -1.351 -1.910 -3.800
O -1.057 -1.666 -1.829
H 0.344 -2.147 -3.280
C 1.814 -0.336 -0.083
H -0.174 -1.943 1.160
C -0.861 -1.410 0.502
N 0.930 -0.793 -1.143
C 2.239 1.083 -0.340
H -1.757 -2.034 0.374
C -2.148 0.605 0.323
H 1.274 3.080 -0.489
H 2.694 -0.983 -0.091
SMILES: CO/C(CN(C)C)=N/CC1CC1

23
C6H13ClN2O
N 1.279 0.591 -0.053
H 3.218 -0.276 0.086
H -2.953 -0.264 1.562
C 2.667 0.496 -0.472
O -1.232 -1.298 1.037
H -2.046 1.539 -2.115
C -2.624 -1.281 1.360
N -1.748 0.068 -0.698
H -2.720 -1.902 2.243
H 0.758 -0.958 -1.336
H 1.685 0.220 2.002
C 1.200 0.962 1.351
H -3.209 -1.680 0.535
H 1.013 -1.483 0.340
C -0.875 -0.579 -0.037
H -0.326 1.281 -1.694
H 0.159 1.056 1.654
H 1.688 1.924 1.495
C -1.294 0.810 -1.839
H 2.715 0.256 -1.533
C 0.609 -0.680 -0.292
H 3.159 1.453 -0.310
Cl -1.123 -0.255 -3.289
SMILES: CO/C(CN(C)C)=N/CCl

24
C6H14N2O2
H -1.059 -1.153 -1.097
C 1.324 1.295 -2.698
H 3.196 -0.028 1.185
C -1.717 0.883 0.474
N 1.827 0.319 -0.320
C 0.731 -0.025 -0.853
H 2.270 0.779 -2.847
H 0.113 -1.866 0.027
H -2.711 -1.601 0.736
O 1.443 0.446 2.032
O 0.377 0.430 -2.072
C 2.140 -0.205 1.005
H 1.962 -1.288 1.034
H -2.479 0.684 -0.292
H 0.504 0.239 1.882
H -2.416 -0.846 2.315
N -1.010 -0.332 0.862
H 1.502 2.173 -2.081
C -1.933 -1.292 1.448
H 0.879 1.570 -3.648
H -2.201 1.309 1.350
H -1.011 1.611 0.081
H -1.386 -2.176 1.771
C -0.345 -0.929 -0.295
SMILES: CO/C(CN(C)C)=N/CO

24
C6H14N2O2
O -3.207 -2.749 -0.056
H 2.239 -1.575 -1.030
H -1.209 2.272 0.655
H 1.977 2.323 -1.192
C 2.009 -1.388 0.018
H 1.605 3.252 0.266
H -0.734 0.858 1.611
H -1.744 -2.387 1.359
C 0.122 0.501 -0.872
C -0.301 -0.820 -0.292
N -1.524 -1.155 -0.301
H 0.893 0.344 -1.629
H 2.546 -2.102 0.633
C -0.358 1.752 1.118
C 1.186 2.592 -0.492
H 2.281 -0.372 0.294
O 0.625 -1.629 0.277
H -3.671 -1.912 -0.127
H 0.082 2.404 1.870
H 0.410 3.146 -1.042
H -1.250 -3.238 -0.113
N 0.661 1.396 0.143
C -1.876 -2.433 0.273
H -0.761 0.920 -1.371
SMILES: CO/C(CN(C)C)=N\CO

27
C7H13F3N2O2
N -0.671 -1.639 -0.114
O -1.254 1.380 1.392
H -1.165 -2.195 -2.066
H -0.865 -3.536 -0.955
H 0.151 1.975 2.798
H 2.050 -0.641 0.056
C -1.233 -0.307 -0.253
C 1.604 0.225 -0.423
C -0.823 -2.118 1.250
H -1.182 -0.017 -1.305
H -0.315 -1.445 1.939
F 3.603 2.572 -2.041
C -0.616 2.404 2.157
F 2.369 1.086 -2.994
N 0.789 0.947 0.504
F 1.462 2.600 -1.781
H 1.088 -0.098 -1.327
C -0.453 0.704 0.552
C -1.313 -2.549 -1.046
H -0.372 -3.104 1.339
H -1.880 -2.187 1.550
H -0.153 3.134 1.499
H -1.406 2.856 2.746
H -2.394 -2.641 -0.863
C 2.537 1.808 -1.874
O 2.726 1.045 -0.797
H -2.285 -0.259 0.057
SMILES: CO/C(CN(C)C)=N/COC(F)(F)F

36
C13H20N2O
N 1.393 -0.318 1.550
C -2.179 2.322 1.480
C 1.345 -1.328 -2.593
H -2.557 0.248 -0.068
H 0.868 -1.648 -5.205
H 1.131 1.674 0.815
C 1.249 0.295 -0.803
C -0.562 0.927 2.520
H -0.022 1.836 2.796
H 2.339 -1.546 -0.703
H -1.599 3.199 1.765
H 0.989 -2.787 2.237
H 0.701 -2.972 3.993
C 1.647 0.741 0.583
C -2.045 0.020 0.866
H -1.229 0.670 3.355
H -0.823 -1.554 -4.731
O 0.168 -1.181 3.259
H 2.722 0.932 0.602
H -2.695 2.537 0.546
H 2.072 -1.996 3.386
H -0.565 1.307 -3.487
H -2.791 -0.291 1.612
H -1.365 -0.811 0.682
H -2.936 2.140 2.259
C 0.522 -0.538 -3.397
C 1.705 -0.919 -1.315
C 0.113 -0.996 -4.769
H -0.034 -0.150 -5.438
C 0.430 -0.203 2.363
C 1.044 -2.304 3.210
N -1.294 1.188 1.293
C 0.425 1.084 -1.599
C 0.072 0.675 -2.881
H 1.712 -2.272 -2.976
H 0.048 2.019 -1.205
SMILES: CO/C(CN(C)C)=N/Cc1ccc(C)cc1